Electron affinities of radicals (calculated, gas phase, 298.15 K, machine-learned potential, ±0.4 kcal/mol):

radical	anion	electron affinity (kcal/mol)
CC(C[NH])CCCl	CC(C[NH-])CCCl	25.1